Conformers (calculated, isolated molecules, atoms numbered as in the SMILES, hydrogens last, ±0.004 eV)

**OCCCOCc1ccc(Cl)cc1**

{"conformer": "1", "shape": "H14-O1-C2-C3 -41°; O1-C2-C3-C4 72°; C2-C3-C4-O5 -61°; C3-C4-O5-C6 172°; C4-O5-C6-C7 -69°; hydrogen bond O1-H···O5 1.96 Å", "delta_e_ev": 0.000}
{"conformer": "2", "shape": "H14-O1-C2-C3 -44°; O1-C2-C3-C4 73°; C2-C3-C4-O5 -59°; C3-C4-O5-C6 178°; C4-O5-C6-C7 -175°; hydrogen bond O1-H···O5 1.99 Å", "delta_e_ev": 0.034}
{"conformer": "3", "shape": "H14-O1-C2-C3 -47°; O1-C2-C3-C4 74°; C2-C3-C4-O5 -58°; C3-C4-O5-C6 179°; C4-O5-C6-C7 -179°; hydrogen bond O1-H···O5 2.00 Å", "delta_e_ev": 0.039}
{"conformer": "4", "shape": "H14-O1-C2-C3 82°; O1-C2-C3-C4 -59°; C2-C3-C4-O5 -61°; C3-C4-O5-C6 163°; C4-O5-C6-C7 -72°", "delta_e_ev": 0.042}
{"conformer": "5", "shape": "H14-O1-C2-C3 56°; O1-C2-C3-C4 -69°; C2-C3-C4-O5 56°; C3-C4-O5-C6 77°; C4-O5-C6-C7 -178°; hydrogen bond O1-H···O5 2.03 Å", "delta_e_ev": 0.053}

**N[C@H](O)/C=C/C1CC1**

{"conformer": "1", "shape": "H9-N1-C2-O3 -49°; N1-C2-O3-H12 -69°; N1-C2-C4-C5 139°; C4-C5-C6-C7 -89°", "delta_e_ev": 0.000}
{"conformer": "2", "shape": "H9-N1-C2-O3 65°; N1-C2-O3-H12 -76°; N1-C2-C4-C5 -10°; C4-C5-C6-C7 -18°", "delta_e_ev": 0.001}
{"conformer": "3", "shape": "H9-N1-C2-O3 -55°; N1-C2-O3-H12 173°; N1-C2-C4-C5 115°; C4-C5-C6-C7 18°", "delta_e_ev": 0.010}
{"conformer": "4", "shape": "H9-N1-C2-O3 61°; N1-C2-O3-H12 -174°; N1-C2-C4-C5 -128°; C4-C5-C6-C7 91°", "delta_e_ev": 0.016}
{"conformer": "5", "shape": "H9-N1-C2-O3 -57°; N1-C2-O3-H12 -173°; N1-C2-C4-C5 -126°; C4-C5-C6-C7 -34°", "delta_e_ev": 0.035}

**Cc1nsnc1[P@](C)CNC(=O)c1ccsc1**

{"conformer": "1", "shape": "N5-C6-P7-C8 108°; C6-P7-C9-N10 55°; P7-C9-N10-C11 97°; C9-N10-C11-O12 7°; N10-C11-C13-C14 5°; hydrogen bond N10-H···N5 2.25 Å", "delta_e_ev": 0.000}
{"conformer": "2", "shape": "N5-C6-P7-C8 106°; C6-P7-C9-N10 55°; P7-C9-N10-C11 98°; C9-N10-C11-O12 6°; N10-C11-C13-C14 5°; hydrogen bond N10-H···N5 2.25 Å", "delta_e_ev": 0.000}
{"conformer": "3", "shape": "N5-C6-P7-C8 6°; C6-P7-C9-N10 43°; P7-C9-N10-C11 -91°; C9-N10-C11-O12 -10°; N10-C11-C13-C14 -158°", "delta_e_ev": 0.034}

**COc1ccc([S@](C)=O)o1**

{"conformer": "1", "shape": "C1-O2-C3-C4 -1°; C5-C6-S7-C8 -138°", "delta_e_ev": 0.000}
{"conformer": "2", "shape": "C1-O2-C3-C4 1°; C5-C6-S7-C8 119°", "delta_e_ev": 0.017}
{"conformer": "3", "shape": "C1-O2-C3-C4 -173°; C5-C6-S7-C8 -136°", "delta_e_ev": 0.033}